Deprotonation enthalpies (calculated, gas phase, 298.15 K, ±2 kJ/mol)

**CC(C)CNS(=O)(=O)CC(C)C**

ion formed: atom, deprotonation enthalpy (kJ/mol)
- CC(C)C[N-]S(=O)(=O)CC(C)C: N, 1442.4
- CC(C)[CH-]S(=O)(=O)NCC(C)C: C, 1536.1

**CC(C)CNS(=O)(=O)CC(F)(F)F**

- CC(C)C[N-]S(=O)(=O)CC(F)(F)F: N, 1411.9
- CC(C)CNS(=O)(=O)[CH-]C(F)(F)F: C, 1452.9